Calculated positions (nm), a molecule relaxed and distorted. Atoms in the order of the SMILES, hydrogens last

C=C(C)[C@@H]1CC(=O)NC1=O:

823.8 kJ/mol higher:
atom x y z
C1 -0.1139 0.2276 -0.0441
C2 -0.0618 0.1004 0.0221
C3 -0.1215 0.0340 0.1448
C4 0.0208 0.0149 -0.0539
C5 -0.0109 -0.0898 -0.1042
C6 0.0723 -0.2146 -0.0513
O7 0.0564 -0.3313 -0.0753
N8 0.1760 -0.1639 0.0292
C9 0.1612 -0.0065 0.0266
O10 0.2297 0.0557 0.0925
H11 -0.1799 0.2854 0.0223
H12 -0.0633 0.2521 -0.1387
H13 -0.0437 0.0555 0.2079
H14 -0.1957 0.0995 0.1976
H15 -0.1575 -0.0420 0.1152
H16 0.0941 0.1021 -0.1371
H17 0.0098 -0.1045 -0.2392
H18 -0.1252 -0.1297 -0.0911
H19 0.2404 -0.1863 0.0888

Relaxed:
atom x y z
C1 -0.1029 0.2291 -0.0325
C2 -0.0634 0.1101 0.0127
C3 -0.1176 0.0492 0.1386
C4 0.0400 0.0301 -0.0622
C5 -0.0114 -0.1037 -0.1178
C6 0.0733 -0.2113 -0.0530
O7 0.0647 -0.3306 -0.0668
N8 0.1660 -0.1472 0.0276
C9 0.1559 -0.0093 0.0293
O10 0.2265 0.0644 0.0931
H11 -0.1780 0.2866 0.0199
H12 -0.0609 0.2718 -0.1224
H13 -0.0384 0.0378 0.2128
H14 -0.1956 0.1116 0.1814
H15 -0.1596 -0.0499 0.1204
H16 0.0820 0.0922 -0.1412
H17 0.0000 -0.1113 -0.2258
H18 -0.1160 -0.1225 -0.0947
H19 0.2353 -0.1972 0.0809